Bond lengths and angles, calculated (gas phase, atoms numbered as in the SMILES, hydrogens last)

**CP(C)CC(=O)OC(F)(F)F**

bond: length (Å)
C1-P2: 1.832
P2-C3: 1.836
P2-C4: 1.869
C4-C5: 1.485
C5=O6: 1.193
C5-O7: 1.396
O7-C8: 1.366
C8-F9: 1.322
C8-F10: 1.322
C8-F11: 1.325

angle: value (degrees)
C1-P2-C3: 99.7
C1-P2-C4: 100.5
C3-P2-C4: 101.1
P2-C4-C5: 113.4
C4-C5-O6: 127.6
C4-C5-O7: 109.5
O6-C5-O7: 122.7
C5-O7-C8: 118.0
O7-C8-F9: 106.7
O7-C8-F10: 112.3
O7-C8-F11: 112.0
F9-C8-F10: 108.5
F9-C8-F11: 108.4
F10-C8-F11: 108.7

**CP(C)CC(=O)c1ccc(F)cc1**

bond: length (Å)
C1-P2: 1.832
P2-C3: 1.839
P2-C4: 1.869
C4-C5: 1.500
C5=O6: 1.219
C5-C7: 1.496
C7:C8: 1.398
C8:C9: 1.385
C9:C10: 1.386
C10-F11: 1.339
C10:C12: 1.382
C12:C13: 1.390
C13:C7: 1.396

angle: value (degrees)
C1-P2-C3: 98.8
C1-P2-C4: 100.1
C3-P2-C4: 102.6
P2-C4-C5: 114.1
C4-C5-O6: 120.3
C4-C5-C7: 119.9
O6-C5-C7: 119.8
C5-C7-C8: 117.6
C5-C7-C13: 123.3
C8-C7-C13: 119.0
C7-C8-C9: 120.9
C8-C9-C10: 118.3
C9-C10-F11: 118.8
C9-C10-C12: 122.5